## Calculated electron affinities of radicals (isolated molecules, 298.15 K, ±0.5 kcal/mol)

radical: anion, electron affinity (kcal/mol)
[N-]=[N+]=Cc1ccc([O])cc1: [N-]=[N+]=Cc1ccc([O-])cc1, 50.2
COCC=Cc1cccc(C([NH])=O)c1: COCC=Cc1cccc(C([NH-])=O)c1, 73.1